Conformers of CC(=O)[C@@H]1CCC(=O)[C@H](Cc2ccccc2)C1, calculated (gas phase, atoms numbered as in the SMILES, hydrogens last, ±0.4 kJ/mol):

conformer  shape                                                       relative energy (kJ/mol)
1          C1-C2-C4-C5 -164°; C7-C9-C10-C11 174°; C9-C10-C11-C12 103°  0.00
2          C1-C2-C4-C5 -85°; C7-C9-C10-C11 173°; C9-C10-C11-C12 -78°   0.80
3          C1-C2-C4-C5 -60°; C7-C9-C10-C11 171°; C9-C10-C11-C12 -81°   1.59
4          C1-C2-C4-C5 -152°; C7-C9-C10-C11 75°; C9-C10-C11-C12 78°    3.32
5          C1-C2-C4-C5 84°; C7-C9-C10-C11 177°; C9-C10-C11-C12 -70°    3.80